Computed deprotonation enthalpy by substituent (isolated molecules, 298.15 K, ±0.5 kcal/mol)

| substituent | molecule | product | deprotonation enthalpy (kcal/mol) |
| --- | --- | --- | --- |
| carbamoyl | CCCNC(=O)NCC(N)=O | CCC[N-]C(=O)NCC(N)=O | 349.2 |
| cyano | CCCNC(=O)NCC#N | CCC[N-]C(=O)NCC#N | 349.4 |
| isopropyl | CCCNC(=O)NCC(C)C | CCC[N-]C(=O)NCC(C)C | 359.7 |
| phenyl | CCCNC(=O)NCc1ccccc1 | CCC[N-]C(=O)NCc1ccccc1 | 357.0 |
| methoxycarbonyl | CCCNC(=O)NCC(=O)OC | CCC[N-]C(=O)NCC(=O)OC | 356.9 |